Electron affinities of radicals (calculated, gas phase, 298.15 K, machine-learned potential, ±1.8 kJ/mol)

radical,anion,electron affinity (kJ/mol)
CCC=C[CH]C#N,CCC=C[CH-]C#N,153